Reaction enthalpies from bond strengths, calculated (isolated molecules, 298.15 K, bond dissociation enthalpies in kJ/mol, ±1.8 kJ/mol)

C=C(C)C=CO + S -> C=C(C)S + C=CO; broken C-C in C=C(C)C=CO 479.3, S-H in S 380.5; formed C-S in C=C(C)S 353.2, C-H in C=CO 473.3; ΔH 859.8 - 826.5 = 33.3 kJ/mol